**Calculated reaction energies (gas phase, 298.15 K, ±0.8 kcal/mol)**

| reaction | type | heat of reaction (kcal/mol) | Gibbs energy of reaction (kcal/mol) |
| --- | --- | --- | --- |
| COC(=O)c1nccc(C(C)C)n1 + ClCl = CC(C)c1ccnc(C(=O)OCCl)n1 + Cl | chlorination of a saturated carbon | -28.0 | -27.2 |
| COC(=O)c1nccc(C2CC2)n1 + ClCl = COC(=O)c1ncc(Cl)c(C2CC2)n1 + Cl | chlorination of the aromatic ring | -27.6 | -27.1 |
| COC(=O)c1nccc(C=O)n1 + O = COC(=O)c1nccc(C(O)O)n1 | hydration of the carbonyl group | -7.9 | 3.5 |